Electron affinities of radicals, computed (gas phase, 298.15 K, from a machine-learned potential, ±0.7 kcal/mol)

| radical | anion | electron affinity (kcal/mol) |
| --- | --- | --- |
| C[N]c1cccc(C)n1 | C[N-]c1cccc(C)n1 | 43.4 |
| C[N]c1cccc(F)c1C(=O)C(C(N)=O)C(N)=O | C[N-]c1cccc(F)c1C(=O)C(C(N)=O)C(N)=O | 58.3 |
| CNc1cccc(F)c1C(=O)[C](C(N)=O)C(N)=O | CNc1cccc(F)c1C(=O)[C-](C(N)=O)C(N)=O | 77.5 |
| CNc1cccc(F)c1C(=O)C(C([NH])=O)C(N)=O | CNc1cccc(F)c1C(=O)C(C([NH-])=O)C(N)=O | 79.4 |